Reaction thermochemistry (calculated, gas phase, 298.15 K, from a machine-learned potential, ±2 kJ/mol)

reaction: type | reaction enthalpy (kJ/mol)
- CC(=O)CCC(O)(O)O + CO → COC(C)(O)CCC(O)(O)O: addition of methanol to the carbonyl group | -33.7
- CC(=O)CCC(O)(O)O + C#N → CC(O)(C#N)CCC(O)(O)O: addition of hydrogen cyanide to the carbonyl group | -34.4
- CC(=O)CCC(O)(O)O + O → CC(O)(O)CCC(O)(O)O: hydration of the carbonyl group | -23.1
- CC(=O)CCC(O)(O)O + CN → CN=C(C)CCC(O)(O)O + O: imine formation with methylamine | -8.3
- CC(=O)CCC(O)(O)O → CC(=O)CC=C(O)O + O: loss of water | 80.7
- CC(=O)CCC(O)(O)O + C → CCCC(C)=O + OC(O)O: exchange of groups with methane | 51.1
- CC(=O)CCC(O)(O)O + NO → CC(CCC(O)(O)O)=NO + O: oxime formation | -40.5
- CC(=O)CCC(O)(O)O + ClCl → CC(=O)C(Cl)CC(O)(O)O + Cl: chlorination of a saturated carbon | -112.2
- C=CC=CC(F)(F)F + Cl → C=CCC(Cl)C(F)(F)F: addition of hydrogen chloride to the C=C bond | -37.2
- C=CC=CC(F)(F)F + C → C=CC=C + CC(F)(F)F: exchange of groups with methane | 1.6
- C=CC=CC(F)(F)F + [H][H] → CCC=CC(F)(F)F: hydrogenation of the C=C bond | -113.7
- C=CC=CC(F)(F)F + Br → CC(Br)C=CC(F)(F)F: addition of hydrogen bromide to the C=C bond | -60.4
- C=CC=CC(F)(F)F + [H][H] → C=CCCC(F)(F)F: hydrogenation of the C=C bond | -116.6
- C=CC=CC(F)(F)F + C → C=C + CC=CC(F)(F)F: exchange of groups with methane | 32.5
- C=CC=CC(F)(F)F + BrBr → FC(F)(F)C=CC(Br)CBr: addition of bromine to the C=C bond | -99.6
- C=CC=CC(F)(F)F + BrBr → C=CC(Br)C(Br)C(F)(F)F: addition of bromine to the C=C bond | -78.5
- COC(CB(O)O)OC + C → CB(O)O + COC(C)OC: exchange of groups with methane | 17.9
- COC(CB(O)O)OC + C → CCB(O)O + COCOC: exchange of groups with methane | 45.8
- COC(CB(O)O)OC + ClCl → COC(OC)C(Cl)B(O)O + Cl: chlorination of a saturated carbon | -109.2
- COC(CB(O)O)OC + ClCl → COC(CB(O)O)OCCl + Cl: chlorination of a saturated carbon | -132.5
- CP(C)C=CCBr + Cl → CP(C)C=CCCl + Br: exchange of bromine for chlorine | 11.2
- CP(C)C=CCBr + Cl → CP(C)C(Cl)CCBr: addition of hydrogen chloride to the C=C bond | -64.2
- CP(C)C=CCBr + ClCl → CP(C=CCBr)CCl + Cl: chlorination of a saturated carbon | -113.0
- CP(C)C=CCBr + O → CP(C)C(O)CCBr: addition of water to the C=C bond | -35.1
- CP(C)C=CCBr + Br → CP(C)C(Br)CCBr: addition of hydrogen bromide to the C=C bond | -74.7
- CP(C)C=CCBr + Br → CP(C)CC(Br)CBr: addition of hydrogen bromide to the C=C bond | -68.7
- CP(C)C=CCBr + BrBr → CP(C)C(Br)C(Br)CBr: addition of bromine to the C=C bond | -114.7
- CP(C)C=CCBr + [H][H] → CP(C)CCCBr: hydrogenation of the C=C bond | -120.2
- OCC=NO → O=CC=NO + [H][H]: loss of hydrogen from the alcohol | 72.3
- OCC=NO + [H][H] → OCCNO: hydrogenation of the C=N bond | -66.9
- OCC=NO + ClCl → ON=CC(O)Cl + Cl: chlorination of a saturated carbon | -134.0
- OCC=NO + C → CC=NO + CO: exchange of groups with methane | 18.0
- OCC=NO + C → C=NO + CCO: exchange of groups with methane | 25.1
- CC#Cc1ccccn1 + ClCl → CC#Cc1ncccc1Cl + Cl: chlorination of the aromatic ring | -117.1
- CC#Cc1ccccn1 + O[N+](=O)[O-] → CC#Cc1ncccc1[N+](=O)[O-] + O: nitration of the aromatic ring with nitric acid | -102.9
- CC#Cc1ccccn1 + [H][H] → CC=Cc1ccccn1: hydrogenation of the C#C bond to C=C | -176.0
- CC#Cc1ccccn1 + ClCl → ClCC#Cc1ccccn1 + Cl: chlorination of a saturated carbon | -99.8
- CC#Cc1ccccn1 + O[N+](=O)[O-] → CC#Cc1cccc([N+](=O)[O-])n1 + O: nitration of the aromatic ring with nitric acid | -119.4
- CC#Cc1ccccn1 + ClCl → CC#Cc1cccc(Cl)n1 + Cl: chlorination of the aromatic ring | -128.5
- C=CCC1=CCC1 + ClCl → C=CCC1=CCC1Cl + Cl: chlorination of a saturated carbon | -133.2
- C=CCC1=CCC1 + ClCl → C=CC(Cl)C1=CCC1 + Cl: chlorination of a saturated carbon | -122.6
- C=CCC1=CCC1 + BrBr → BrCC(Br)CC1=CCC1: addition of bromine to the C=C bond | -126.2
- C=CCC1=CCC1 + [H][H] → C=CCC1CCC1: hydrogenation of the C=C bond | -128.1
- C=CCC1=CCC1 + Br → C=CCC1(Br)CCC1: addition of hydrogen bromide to the C=C bond | -91.2
- C=CCC1=CCC1 + [H][H] → CCCC1=CCC1: hydrogenation of the C=C bond | -127.7
- C=CCC1=CCC1 + Cl → C=CCC1CCC1Cl: addition of hydrogen chloride to the C=C bond | -80.9
- C=CCC1=CCC1 + Br → CC(Br)CC1=CCC1: addition of hydrogen bromide to the C=C bond | -83.5
- CC(C#N)CCO + C → CC#N + CCCCO: exchange of groups with methane | 18.6
- CC(C#N)CCO + ClCl → CC(C#N)CC(O)Cl + Cl: chlorination of a saturated carbon | -140.9
- CC(C#N)CCO → CC(C#N)CC=O + [H][H]: loss of hydrogen from the alcohol | 76.8
- CC(C#N)CCO → C=CC(C)C#N + O: loss of water | 43.4
- CC(C#N)CCO + C → CC(C)C#N + CCO: exchange of groups with methane | 15.2
- CC(C#N)CCO + O → CC(CCO)C(N)=O: addition of water to the C≡N bond | -73.9
- CC(C#N)CCO + ClCl → CC(C#N)C(Cl)CO + Cl: chlorination of a saturated carbon | -120.3
- CCC1CC(F)CO1 + C → CC + CC1CC(F)CO1: exchange of groups with methane | 11.2
- CCC1CC(F)CO1 + ClCl → CCC1(Cl)CC(F)CO1 + Cl: chlorination of a saturated carbon | -147.3
- CCC1CC(F)CO1 + ClCl → CCC1CC(F)(Cl)CO1 + Cl: chlorination of a saturated carbon | -127.3
- CN(C)C(=O)CCC=O + OO → CN(C)C(=O)CCC(=O)O + O: oxidation of the C(=O)-H group with hydrogen peroxide | -370.2
- CN(C)C(=O)CCC=O + ClCl → CN(C)C(=O)C(Cl)CC=O + Cl: chlorination of a saturated carbon | -114.9
- CN(C)C(=O)CCC=O + NO → CN(C)C(=O)CCC=NO + O: oxime formation | -49.9
- CN(C)C(=O)CCC=O + C → C=O + CCCC(=O)N(C)C: exchange of groups with methane | 51.9
- CN(C)C(=O)CCC=O + ClCl → CN(CCl)C(=O)CCC=O + Cl: chlorination of a saturated carbon | -131.0
- CN(C)C(=O)CCC=O + C#N → CN(C)C(=O)CCC(O)C#N: addition of hydrogen cyanide to the carbonyl group | -68.5
- CN(C)C(=O)CCC=O + CN → CN=CCCC(=O)N(C)C + O: imine formation with methylamine | -14.4
- CN(C)C(=O)CCC=O + C → CC(=O)N(C)C + CCC=O: exchange of groups with methane | 15.4